## Calculated electron affinities of radicals (gas phase, 298.15 K, from a machine-learned potential, ±2 kJ/mol)

radical	anion	electron affinity (kJ/mol)
N#C[C]1CC(=O)N(O)C1	N#C[C-]1CC(=O)N(O)C1	196.0
N#CC1CC(=O)N([O])C1	N#CC1CC(=O)N([O-])C1	206.3
N#CC1[CH]C(=O)N(O)C1	N#CC1[CH-]C(=O)N(O)C1	255.2
CC(=O)C=C([O])CCl	CC(=O)C=C([O-])CCl	304.7